Conformers, computed (isolated molecules, atoms numbered as in the SMILES, hydrogens last, ±0.4 kJ/mol):

**C[C@@H](c1cncnc1)c1ccn[nH]1**

conformer	shape	relative energy (kJ/mol)
1	C1-C2-C3-C4 81°; C1-C2-C9-C10 0°	0.0
2	C1-C2-C3-C4 84°; C1-C2-C9-C10 175°	4.2
3	C1-C2-C3-C4 -174°; C1-C2-C9-C10 91°	4.5

**CC(C)[C@@H](CC=O)Cc1ccc(C#N)cc1**

conformer	shape	relative energy (kJ/mol)
1	C1-C2-C4-C5 -55°; C2-C4-C5-C6 -160°; C4-C5-C6-O7 4°; C2-C4-C8-C9 66°; C4-C8-C9-C10 72°	0.0
2	C1-C2-C4-C5 52°; C2-C4-C5-C6 63°; C4-C5-C6-O7 6°; C2-C4-C8-C9 -176°; C4-C8-C9-C10 107°	3.8
3	C1-C2-C4-C5 179°; C2-C4-C5-C6 -172°; C4-C5-C6-O7 8°; C2-C4-C8-C9 -72°; C4-C8-C9-C10 -99°	6.4
4	C1-C2-C4-C5 167°; C2-C4-C5-C6 -157°; C4-C5-C6-O7 3°; C2-C4-C8-C9 78°; C4-C8-C9-C10 61°	6.7
5	C1-C2-C4-C5 -68°; C2-C4-C5-C6 -92°; C4-C5-C6-O7 -11°; C2-C4-C8-C9 169°; C4-C8-C9-C10 114°	7.2

**OCC[C@@H](S)Br**

conformer	shape	relative energy (kJ/mol)
1	H7-O1-C2-C3 172°; O1-C2-C3-C4 -58°; C2-C3-C4-S5 171°; C3-C4-S5-H13 55°	0.0
2	H7-O1-C2-C3 -175°; O1-C2-C3-C4 59°; C2-C3-C4-S5 63°; C3-C4-S5-H13 58°	1.4
3	H7-O1-C2-C3 63°; O1-C2-C3-C4 -82°; C2-C3-C4-S5 61°; C3-C4-S5-H13 56°	3.0
4	H7-O1-C2-C3 177°; O1-C2-C3-C4 53°; C2-C3-C4-S5 61°; C3-C4-S5-H13 -76°	5.7
5	H7-O1-C2-C3 -174°; O1-C2-C3-C4 68°; C2-C3-C4-S5 -74°; C3-C4-S5-H13 43°	5.8

**COCOCOCNC(C)=O**

conformer	shape	relative energy (kJ/mol)
1	C1-O2-C3-O4 67°; O2-C3-O4-C5 72°; C3-O4-C5-O6 73°; O4-C5-O6-C7 73°; C5-O6-C7-N8 83°	0.0
2	C1-O2-C3-O4 68°; O2-C3-O4-C5 71°; C3-O4-C5-O6 72°; O4-C5-O6-C7 68°; C5-O6-C7-N8 -82°	0.1
3	C1-O2-C3-O4 69°; O2-C3-O4-C5 141°; C3-O4-C5-O6 -64°; O4-C5-O6-C7 -59°; C5-O6-C7-N8 92°; hydrogen bond N8-H···O2 2.18 Å	1.1
4	C1-O2-C3-O4 -66°; O2-C3-O4-C5 -66°; C3-O4-C5-O6 -161°; O4-C5-O6-C7 82°; C5-O6-C7-N8 -75°	1.3
5	C1-O2-C3-O4 66°; O2-C3-O4-C5 67°; C3-O4-C5-O6 179°; O4-C5-O6-C7 -60°; C5-O6-C7-N8 90°	13.9

**CP(C)CN(c1ccccc1)[C@@H]1C[C@@H](C(C)(C)C)Cc2nscc21**

conformer	shape	relative energy (kJ/mol)
1	C1-P2-C4-N5 74°; P2-C4-N5-C6 74°; C4-N5-C6-C7 -172°; C4-N5-C12-C13 75°; C13-C14-C15-C16 82°	0.0
2	C1-P2-C4-N5 72°; P2-C4-N5-C6 86°; C4-N5-C6-C7 -92°; C4-N5-C12-C13 179°; C13-C14-C15-C16 52°	1.2
3	C1-P2-C4-N5 69°; P2-C4-N5-C6 67°; C4-N5-C6-C7 13°; C4-N5-C12-C13 65°; C13-C14-C15-C16 177°	1.8
4	C1-P2-C4-N5 72°; P2-C4-N5-C6 63°; C4-N5-C6-C7 71°; C4-N5-C12-C13 180°; C13-C14-C15-C16 51°	2.1
5	C1-P2-C4-N5 -179°; P2-C4-N5-C6 157°; C4-N5-C6-C7 -166°; C4-N5-C12-C13 94°; C13-C14-C15-C16 -159°	6.6

**CP(C)CN(c1ccccc1)[C@@H]1C[C@H](C(C)(C)C)Cc2nscc21**

conformer	shape	relative energy (kJ/mol)
1	C1-P2-C4-N5 75°; P2-C4-N5-C6 74°; C4-N5-C6-C7 7°; C4-N5-C12-C13 74°; C13-C14-C15-C16 -174°	0.0
2	C1-P2-C4-N5 -129°; P2-C4-N5-C6 -93°; C4-N5-C6-C7 -155°; C4-N5-C12-C13 70°; C13-C14-C15-C16 70°	2.7
3	C1-P2-C4-N5 -88°; P2-C4-N5-C6 68°; C4-N5-C6-C7 40°; C4-N5-C12-C13 65°; C13-C14-C15-C16 69°	2.9
4	C1-P2-C4-N5 -180°; P2-C4-N5-C6 -86°; C4-N5-C6-C7 -23°; C4-N5-C12-C13 64°; C13-C14-C15-C16 -174°	3.3